# Electron affinities of radicals (computed, gas phase, 298.15 K, from a machine-learned potential, ±2 kJ/mol)

radical	anion	electron affinity (kJ/mol)
[O]CCCOC(=O)C=CCCl	O=C(C=CCCl)OCCC[O-]	207
[O]B(O)COC(=O)C=CCF	O=C(C=CCF)OCB([O-])O	333
[O]CC=CC(=O)OCB(O)O	O=C(C=CC[O-])OCB(O)O	234
[O]B(O)COC(=O)C=CCO	O=C(C=CCO)OCB([O-])O	324
[O]CC=CC(=O)OCOC(F)(F)F	O=C(C=CC[O-])OCOC(F)(F)F	252
[O]CC=CC(=O)OCc1ccc([N+](=O)[O-])cc1	O=C(C=CC[O-])OCc1ccc([N+](=O)[O-])cc1	247
O=C(C=C[S])OCC(F)(F)F	O=C(C=C[S-])OCC(F)(F)F	307